## Isomers, computed (isolated molecules, 298.15 K)

### C15H10N2 (±3 kJ/mol)

isomer: relative enthalpy (kJ/mol)
- N#Cc1ccc(C#CCc2ccncc2)cc1: 0.0
- N#Cc1ccc([C@@H]2C=C2c2ccncc2)cc1: 58.6

### C13H19NOS2 (±1.1 kJ/mol)

- C[C@@H]1C[C@@]23OCS[C@@H]2CCC[C@@]3(S)C[C@H]1C#N: 0.0
- C[C@@H]1C[C@@]23OCS[C@H]2CCC[C@@]3(S)C[C@@H]1C#N: 20.7
- C[C@@H]1C[C@@]23OCS[C@@H]2CCC[C@]3(S)C[C@@H]1C#N: 22.6
- C[C@@H]1C[C@]23OCS[C@@H]2CCC[C@@]3(S)C[C@@H]1C#N: 119.1

### C8H3F3N2O3 (±3 kJ/mol)

- C#Cc1ncnc(OC(F)(F)F)c1C(=O)O: 0.0
- C#Cc1cc(C(F)(F)F)nc([N+](=O)[O-])c1O: 283.6

### C15H21N (±1.1 kJ/mol)

- C=C[C@H](C[C@H](C=C)C(C)C)c1ccncc1: 0.0
- C=C[C@@H](C[C@H](C=C)C(C)C)c1ccncc1: 3.2

### C12H13N (±1 kJ/mol)

- C#C[C@@H]1CC[C@H]1c1ccc(N)cc1: 0.0
- C#C[C@@H]1CC[C@@H]1c1ccc(N)cc1: 7.4

### C13H13ClO (±1 kJ/mol)

- ClC/C=C/C=C/C=C\Oc1ccccc1: 0.0
- ClC/C=C/C=C/C=C/Oc1ccccc1: 1.6
- ClC/C=C/C=C\C=C/Oc1ccccc1: 6.1
- ClC/C=C/C=C\C=C\Oc1ccccc1: 6.9

### C12H18O3Si (±3 kJ/mol)

- C[Si](C)(C)[C@@H](COc1ccccc1)C(=O)O: 0.0
- C[Si](C)(C)CC(=O)OCOc1ccccc1: 13.8
- COC(=O)c1ccc(OC)cc1[Si](C)(C)C: 42.1
- COC(=O)c1ccccc1OC[Si](C)(C)C: 67.0
- C[Si](C)(C)[C@@H](O)C(=O)COc1ccccc1: 91.6
- COc1ccc(CC(=O)O[C@@H](C)C[SiH3])cc1: 154.4

### C15H16N2O (±1.2 kJ/mol)

- C[C@@H](N)Oc1ccccc1/C=C/c1cccnc1: 0.0
- C[C@@H](N)Oc1ccccc1/C=C\c1cccnc1: 8.4